# Deprotonation enthalpies (computed, isolated molecules, 298.15 K, ±0.02 eV)

## O=CC(Br)CCC(=O)O

ion formed: atom | deprotonation enthalpy (eV)
- O=C[C-](Br)CCC(=O)O: C | 14.502
- O=CC(Br)CCC(=O)[O-]: O | 14.520
- O=CC(Br)C[CH-]C(=O)O: C | 15.271

## C=Cc1cc(C=O)cc(NC(C)=O)c1

- C=Cc1cc(C=O)cc([N-]C(C)=O)c1: N | 14.751
- C=Cc1cc(C=O)cc(NC([CH2-])=O)c1: C | 15.629